A distorted molecule, calculated positions (Å), relaxed positions (Å), forces (eV/Å, ±0.009) and work on the way back, half of force times distance (eV). Atoms in the order of the SMILES, hydrogens last

**CC(=O)N[C@H]1O[C@H]1c1ccc(N)cc1**

C1: at (-1.95, -2.05, 2.65); relaxed (-1.93, -2.05, 2.70); force (1.22, 0.16, 4.02); work (0.11)
C2: at (-0.42, -1.96, 2.68); relaxed (-0.42, -1.97, 2.68); force (0.16, -0.18, -0.43); work (0.00)
O3: at (0.26, -2.53, 3.51); relaxed (0.27, -2.52, 3.52); force (-0.20, -0.02, 0.23); work (0.00)
N4: at (0.15, -1.22, 1.68); relaxed (0.11, -1.22, 1.67); force (-3.46, 0.44, -1.49); work (0.08)
C5: at (1.50, -1.09, 1.47); relaxed (1.50, -1.08, 1.51); force (1.51, -0.50, 2.70); work (0.05)
O6: at (2.13, -1.67, 0.35); relaxed (2.10, -1.68, 0.36); force (-0.17, -1.90, -0.89); work (0.01)
C7: at (2.03, -0.30, 0.41); relaxed (2.04, -0.25, 0.42); force (1.46, 3.08, -0.33); work (0.08)
C8: at (1.17, 0.45, -0.55); relaxed (1.15, 0.43, -0.55); force (-0.52, -1.10, -0.03); work (0.02)
C9: at (1.08, 1.84, -0.57); relaxed (1.11, 1.83, -0.59); force (1.35, -0.25, 0.81); work (0.01)
C10: at (0.29, 2.51, -1.45); relaxed (0.27, 2.49, -1.46); force (-1.20, -0.49, -1.23); work (0.02)
C11: at (-0.54, 1.76, -2.33); relaxed (-0.56, 1.78, -2.33); force (-0.49, -0.07, -0.06); work (0.00)
N12: at (-1.47, 2.43, -3.16); relaxed (-1.45, 2.45, -3.17); force (1.54, 1.99, 2.08); work (0.02)
C13: at (-0.52, 0.34, -2.30); relaxed (-0.52, 0.38, -2.30); force (0.31, 1.84, 0.05); work (0.04)
C14: at (0.38, -0.29, -1.41); relaxed (0.33, -0.28, -1.42); force (-1.30, 2.03, -1.14); work (0.05)
H15: at (-2.22, -3.08, 2.66); relaxed (-2.21, -3.10, 2.64); force (-0.19, -0.60, -0.27); work (0.01)
H16: at (-2.31, -1.65, 3.69); relaxed (-2.28, -1.66, 3.65); force (0.57, -0.54, -1.87); work (0.05)
H17: at (-2.39, -1.51, 1.90); relaxed (-2.40, -1.50, 1.88); force (-0.98, 1.09, -1.70); work (0.03)
H18: at (-0.49, -0.84, 0.94); relaxed (-0.49, -0.81, 0.97); force (1.08, -0.51, 1.15); work (0.01)
H19: at (2.03, -1.26, 2.43); relaxed (2.05, -1.22, 2.43); force (-0.23, 0.33, -0.92); work (0.00)
H20: at (2.99, 0.22, 0.59); relaxed (3.00, 0.23, 0.59); force (-0.38, -0.20, 0.05); work (0.00)
H21: at (1.74, 2.38, 0.10); relaxed (1.75, 2.40, 0.07); force (-0.10, 0.15, 0.02); work (0.00)
H22: at (0.26, 3.58, -1.51); relaxed (0.25, 3.58, -1.48); force (0.05, 0.22, 0.17); work (0.00)
H23: at (-1.70, 1.92, -3.94); relaxed (-1.72, 1.93, -3.99); force (-0.63, -1.17, -2.02); work (0.05)
H24: at (-1.19, 3.40, -3.41); relaxed (-1.18, 3.38, -3.41); force (-0.33, -1.26, 0.30); work (0.01)
H25: at (-1.18, -0.17, -3.00); relaxed (-1.15, -0.18, -2.97); force (0.38, -0.19, 0.42); work (0.01)
H26: at (0.35, -1.31, -1.49); relaxed (0.37, -1.36, -1.41); force (0.53, -2.35, 0.40); work (0.08)

Sum of the work: 0.75 eV. Energy above the relaxed shape: 0.72 eV